## Conformers, computed (isolated molecules, atoms numbered as in the SMILES, hydrogens last, ±0.4 kJ/mol)

### CN(C)C1(OCc2ccnnc2)CCCCC1

| conformer | shape | energy above the lowest (kJ/mol) |
| --- | --- | --- |
| 1 | C1-N2-C4-O5 -168°; N2-C4-O5-C6 62°; C4-O5-C6-C7 -161°; O5-C6-C7-C8 -3°; N2 on C4 equatorial; O5 on C4 axial | 0.00 |
| 2 | C1-N2-C4-O5 170°; N2-C4-O5-C6 -60°; C4-O5-C6-C7 170°; O5-C6-C7-C8 -151°; N2 on C4 equatorial; O5 on C4 axial | 3.24 |
| 3 | C1-N2-C4-O5 170°; N2-C4-O5-C6 -61°; C4-O5-C6-C7 169°; O5-C6-C7-C8 -104°; N2 on C4 equatorial; O5 on C4 axial | 4.80 |
| 4 | C1-N2-C4-O5 -170°; N2-C4-O5-C6 61°; C4-O5-C6-C7 -169°; O5-C6-C7-C8 -75°; N2 on C4 equatorial; O5 on C4 axial | 4.82 |
| 5 | C1-N2-C4-O5 -69°; N2-C4-O5-C6 -54°; C4-O5-C6-C7 102°; O5-C6-C7-C8 -123°; N2 on C4 equatorial; O5 on C4 axial | 5.93 |

### CSCOC(=O)CC(=O)O

| conformer | shape | energy above the lowest (kJ/mol) |
| --- | --- | --- |
| 1 | C1-S2-C3-O4 73°; S2-C3-O4-C5 -104°; C3-O4-C5-O6 -5°; O4-C5-C7-C8 -85°; C5-C7-C8-O9 -4° | 0.00 |
| 2 | C1-S2-C3-O4 -73°; S2-C3-O4-C5 -82°; C3-O4-C5-O6 -5°; O4-C5-C7-C8 163°; C5-C7-C8-O9 -165°; hydrogen bond O10-H···O6 1.76 Å | 0.70 |
| 3 | C1-S2-C3-O4 73°; S2-C3-O4-C5 84°; C3-O4-C5-O6 3°; O4-C5-C7-C8 171°; C5-C7-C8-O9 -172°; hydrogen bond O10-H···O6 1.75 Å | 1.28 |
| 4 | C1-S2-C3-O4 71°; S2-C3-O4-C5 179°; C3-O4-C5-O6 0°; O4-C5-C7-C8 -156°; C5-C7-C8-O9 160°; hydrogen bond O10-H···O6 1.77 Å | 4.70 |
| 5 | C1-S2-C3-O4 90°; S2-C3-O4-C5 -91°; C3-O4-C5-O6 1°; O4-C5-C7-C8 45°; C5-C7-C8-O9 -126° | 5.96 |

### CC(=O)N[C@H]1CC[C@@H](C(C)(C)C)C1

| conformer | shape | energy above the lowest (kJ/mol) |
| --- | --- | --- |
| 1 | C1-C2-N4-C5 -179°; C2-N4-C5-C6 77°; C7-C8-C9-C10 -173° | 0.00 |
| 2 | C1-C2-N4-C5 179°; C2-N4-C5-C6 81°; C7-C8-C9-C10 -174° | 0.04 |
| 3 | C1-C2-N4-C5 -180°; C2-N4-C5-C6 176°; C7-C8-C9-C10 66° | 0.36 |
| 4 | C1-C2-N4-C5 -179°; C2-N4-C5-C6 84°; C7-C8-C9-C10 177° | 1.00 |
| 5 | C1-C2-N4-C5 179°; C2-N4-C5-C6 164°; C7-C8-C9-C10 65° | 1.20 |